# Computed conformers (isolated molecules, atoms numbered as in the SMILES, hydrogens last, from a machine-learned potential, ±0.4 kJ/mol)

## O=C=C([SiH3])COc1ccccc1

conformer	shape	energy above the lowest (kJ/mol)
1	C2-C3-C5-O6 120°; C3-C5-O6-C7 -71°; C5-O6-C7-C8 170°	0.0
2	C2-C3-C5-O6 -117°; C3-C5-O6-C7 68°; C5-O6-C7-C8 -165°	0.0
3	C2-C3-C5-O6 -114°; C3-C5-O6-C7 -177°; C5-O6-C7-C8 179°	2.4
4	C2-C3-C5-O6 -116°; C3-C5-O6-C7 -175°; C5-O6-C7-C8 -4°	2.4

## O=C=C([SiH3])Cc1ccc([N+](=O)[O-])cc1

conformer	shape	energy above the lowest (kJ/mol)
1	C2-C3-C5-C6 120°; C3-C5-C6-C7 -55°; C8-C9-N10-O11 0°	0.0
2	C2-C3-C5-C6 -124°; C3-C5-C6-C7 -117°; C8-C9-N10-O11 2°	0.0
3	C2-C3-C5-C6 -124°; C3-C5-C6-C7 74°; C8-C9-N10-O11 0°	0.3
4	C2-C3-C5-C6 -4°; C3-C5-C6-C7 -84°; C8-C9-N10-O11 -1°	0.9

## O=C=CC[C@H]1CO1

conformer	shape	energy above the lowest (kJ/mol)
1	C2-C3-C4-C5 120°; C3-C4-C5-C6 -28°	0.0
2	C2-C3-C4-C5 -119°; C3-C4-C5-C6 -141°	0.5
3	C2-C3-C4-C5 113°; C3-C4-C5-C6 93°	1.6
4	C2-C3-C4-C5 -109°; C3-C4-C5-C6 98°	2.9
5	C2-C3-C4-C5 101°; C3-C4-C5-C6 -148°	3.7

## O=C=CCCCO

conformer	shape	energy above the lowest (kJ/mol)
1	C2-C3-C4-C5 112°; C3-C4-C5-C6 -67°; C4-C5-C6-O7 -60°; C5-C6-O7-H15 -68°	0.0
2	C2-C3-C4-C5 116°; C3-C4-C5-C6 178°; C4-C5-C6-O7 61°; C5-C6-O7-H15 -179°	0.2
3	C2-C3-C4-C5 113°; C3-C4-C5-C6 178°; C4-C5-C6-O7 -64°; C5-C6-O7-H15 179°	0.5
4	C2-C3-C4-C5 -107°; C3-C4-C5-C6 -58°; C4-C5-C6-O7 -56°; C5-C6-O7-H15 -65°	0.8
5	C2-C3-C4-C5 -120°; C3-C4-C5-C6 61°; C4-C5-C6-O7 60°; C5-C6-O7-H15 -91°	1.1